Proton affinity by substituent (computed, isolated molecules, 298.15 K, ±0.4 kcal/mol)

{"substituent": "trifluoromethyl", "molecule": "CC(=O)OCC(F)(F)F", "product": "CC(=[OH+])OCC(F)(F)F", "proton_affinity_kcal_per_mol": 187.1}
{"substituent": "cyanomethyl", "molecule": "CC(=O)OCCC#N", "product": "CC(=[OH+])OCCC#N", "proton_affinity_kcal_per_mol": 193.8}
{"substituent": "hydroxy", "molecule": "CC(=O)OCO", "product": "CC(=[OH+])OCO", "proton_affinity_kcal_per_mol": 195.5}
{"substituent": "formyl", "molecule": "CC(=O)OCC=O", "product": "CC(=[OH+])OCC=O", "proton_affinity_kcal_per_mol": 196.3}
{"substituent": "silyl", "molecule": "CC(=O)OC[SiH3]", "product": "CC(=[OH+])OC[SiH3]", "proton_affinity_kcal_per_mol": 197.7}
{"substituent": "dimethylphosphino", "molecule": "CC(=O)OCP(C)C", "product": "CC(=[OH+])OCP(C)C", "proton_affinity_kcal_per_mol": 200.0}
{"substituent": "propargyl", "molecule": "C#CCCOC(C)=O", "product": "C#CCCOC(C)=[OH+]", "proton_affinity_kcal_per_mol": 200.6}
{"substituent": "propynyl", "molecule": "CC#CCOC(C)=O", "product": "CC#CCOC(C)=[OH+]", "proton_affinity_kcal_per_mol": 201.4}
{"substituent": "trimethylsilyl", "molecule": "CC(=O)OC[Si](C)(C)C", "product": "CC(=[OH+])OC[Si](C)(C)C", "proton_affinity_kcal_per_mol": 203.2}
{"substituent": "amino", "molecule": "CC(=O)OCN", "product": "CC(=[OH+])OCN", "proton_affinity_kcal_per_mol": 205.2}
{"substituent": "benzyl", "molecule": "CC(=O)OCCc1ccccc1", "product": "CC(=[OH+])OCCc1ccccc1", "proton_affinity_kcal_per_mol": 205.4}
{"substituent": "4-aminophenyl", "molecule": "CC(=O)OCc1ccc(N)cc1", "product": "CC(=[OH+])OCc1ccc(N)cc1", "proton_affinity_kcal_per_mol": 208.4}